**Reaction energies, computed (isolated molecules, 298.15 K, ±0.5 kcal/mol)**

reaction,reaction enthalpy (kcal/mol),Gibbs energy of reaction (kcal/mol)
FC(F)COCS + C ⇌ CCOCS + FCF,6.0,4.1